Bond strengths of COC(=O)c1csc(C(C)C)n1, calculated (gas phase, 298.15 K, machine-learned potential, ±2 kJ/mol):

bond: radicals formed | bond dissociation enthalpy (kJ/mol)
C-H: COC(=O)c1[c]sc(C(C)C)n1 + hydrogen atom, [H] | 501
C-C: CO[C]=O + CC(C)c1n[c]cs1 | 450
C-C: COC(=O)c1cs[c]n1 + isopropyl radical, C[CH]C | 432
C-H: [CH2]C(C)c1nc(C(=O)OC)cs1 + hydrogen atom, [H] | 426
C-O: methoxy radical, C[O] + CC(C)c1nc([C]=O)cs1 | 420
C-H: [CH2]OC(=O)c1csc(C(C)C)n1 + hydrogen atom, [H] | 415
C-O: methyl radical, [CH3] + CC(C)c1nc(C([O])=O)cs1 | 367
C-H: COC(=O)c1csc([C](C)C)n1 + hydrogen atom, [H] | 352
C-C: C[CH]c1nc(C(=O)OC)cs1 + methyl radical, [CH3] | 317